## Heats of reaction (computed, isolated molecules, 298.15 K, machine-learned potential, ±0.6 kcal/mol)

| reaction | type | heat of reaction (kcal/mol) |
| --- | --- | --- |
| C=CCC1OCOO1 ⇌ C#CCC1OCOO1 + [H][H] | reverse of the hydrogenation of the C#C bond to C=C | 41.0 |
| C#CC + CC1OCOO1 ⇌ C#CCC1OCOO1 + C | reverse of the exchange of groups with methane | -0.1 |
| ClC1CCC1C1OCOO1 + Cl ⇌ C1CC(C2OCOO2)C1 + ClCl | reverse of the chlorination of a saturated carbon | 31.7 |
| CCCCC1OCOO1 ⇌ C1CC(C2OCOO2)C1 + [H][H] | reverse of the opening of the four-membered ring with hydrogen | 34.0 |
| OCC(O)C1OCOO1 ⇌ C1OOC(C2CO2)O1 + O | reverse of the opening of the epoxide with water | 23.8 |
| ClC1OOC(C2CO2)O1 + Cl ⇌ C1OOC(C2CO2)O1 + ClCl | reverse of the chlorination of a saturated carbon | 32.0 |
| C=CC1OOC(Cl)O1 + Cl ⇌ C=CC1OCOO1 + ClCl | reverse of the chlorination of a saturated carbon | 32.8 |
| CC(O)C1OCOO1 ⇌ C=CC1OCOO1 + O | reverse of the addition of water to the C=C bond | 14.2 |
| ClCC#CC1OCOO1 + Cl ⇌ CC#CC1OCOO1 + ClCl | reverse of the chlorination of a saturated carbon | 23.1 |
| CC#CC1OOC(Cl)O1 + Cl ⇌ CC#CC1OCOO1 + ClCl | reverse of the chlorination of a saturated carbon | 32.3 |
| CC(O)(O)C1OCOO1 ⇌ CC(=O)C1OCOO1 + O | reverse of the hydration of the carbonyl group | 8.9 |
| CC(=O)C1OOC(Cl)O1 + Cl ⇌ CC(=O)C1OCOO1 + ClCl | reverse of the chlorination of a saturated carbon | 32.2 |